## Acidities of CSCC(=O)OCCO, calculated (gas phase, 298.15 K, from a machine-learned potential, ±2 kJ/mol)

ion formed: atom, deprotonation enthalpy (kJ/mol)
- CS[CH-]C(=O)OCCO: C, 1463.5
- CSCC(=O)OCC[O-]: O, 1523.3